Tautomeric equilibria (calculated, gas phase, 298.15 K, from a machine-learned potential, ±1.7 kJ/mol)

tautomer A	tautomer B	ΔH (A to B) (kJ/mol)	ΔG (A to B) (kJ/mol)
C=C(O)CC(O)COO	CC(=O)CC(O)COO	-47	-49
CC(O)=CC(O)COO	CC(=O)CC(O)COO	-38	-38
COCC=CC(O)C=N	COCC=CC(=O)CN	-42	-46
COCC=CC(O)=CN	COCC=CC(=O)CN	-23	-26
N=C(O)c1nc(N)cs1	NC(=O)c1nc(N)cs1	-52	-54
CS(=O)C=C(O)F	CS(=O)CC(=O)F	-49	-53
COC(C)(C)CC(=N)O	COC(C)(C)CC(N)=O	-48	-49
COC(C)(C)C=C(N)O	COC(C)(C)CC(N)=O	-84	-87
N=C(O)C(Br)CBr	NC(=O)C(Br)CBr	-52	-52
NC(O)=C(Br)CBr	NC(=O)C(Br)CBr	-77	-77